Computed geometry of C#C[C@@H]1C[C@](C)(N)[C@@H]1NO[Si](C)(C)CBr, C10H19BrN2OSi (gas phase, Å, at the energy minimum)

34
C#C[C@@H]1C[C@](C)(N)[C@@H]1NO[Si](C)(C)CBr
C 0.9240 -3.2143 2.4535
C 0.2675 -2.9295 1.4828
C -0.5307 -2.5956 0.3133
C 0.0862 -3.0460 -1.0435
C 0.5413 -1.5964 -1.3301
C 0.2390 -1.0437 -2.7074
N 1.9207 -1.4241 -0.8966
C -0.4030 -1.1278 -0.1848
N 0.0914 -0.1873 0.7888
O 0.4832 0.9963 0.0265
Si -0.3137 2.2950 0.6887
C 0.1490 3.7327 -0.3835
C 0.1647 2.5535 2.4646
C -2.1675 1.9982 0.6445
Br -2.8175 1.7575 -1.1833
H 1.5068 -3.4668 3.3038
H -1.5573 -2.9150 0.4805
H 0.8780 -3.7883 -0.9759
H -0.6810 -3.3819 -1.7383
H -0.8168 -1.1615 -2.9557
H 0.8290 -1.5612 -3.4665
H 0.4770 0.0195 -2.7440
H 2.1981 -0.4590 -1.0346
H 2.5360 -2.0039 -1.4527
H -1.3505 -0.7664 -0.5821
H 0.9855 -0.5509 1.1134
H -0.1569 3.5629 -1.4153
H -0.3341 4.6466 -0.0340
H 1.2268 3.8953 -0.3663
H -0.0904 1.6812 3.0654
H 1.2386 2.7241 2.5505
H -0.3455 3.4212 2.8861
H -2.4475 1.0975 1.1847
H -2.7302 2.8379 1.0472

Rotational constants (GHz): 0.549, 0.272, 0.233